Reaction enthalpies from bond strengths (computed, isolated molecules, 298.15 K, bond dissociation enthalpies in kcal/mol, machine-learned potential, ±0.6 kcal/mol)

C=Cc1cccc(CCN(C)C)c1 + F -> C=Cc1cccc(CCF)c1 + CNC
Broken: C-N in C=Cc1cccc(CCN(C)C)c1 79.7, F-H in F 136.3
Formed: C-F in C=Cc1cccc(CCF)c1 113.5, N-H in CNC 93.8
ΔH = 216.0 - 207.3 = 8.7 kcal/mol